## Proton affinities, calculated (gas phase, 298.15 K, from a machine-learned potential, ±0.5 kcal/mol)

### CCN=CC=CC(F)(F)F

{"ion_formed": "CC[NH+]=CC=CC(F)(F)F", "atom": "N", "proton_affinity_kcal_per_mol": 217.6}

### CCN=CC=CN

{"ion_formed": "CC[NH+]=CC=CN", "atom": "N", "proton_affinity_kcal_per_mol": 239.2}
{"ion_formed": "CCN=CC=C[NH3+]", "atom": "N", "proton_affinity_kcal_per_mol": 215.7}